Computed geometry (isolated molecules, Å, at the energy minimum):

C=Cc1c[nH]c2cc(C=O)ccc12, C11H9NO

Rotational constants (GHz): 1.846, 0.499, 0.393

22
C=Cc1c[nH]c2cc(C=O)ccc12 C11H9NO
C 2.583 2.183 1.168
C 2.119 1.126 1.844
C 1.076 0.199 1.438
C 0.682 -0.864 2.218
N -0.310 -1.572 1.595
C -0.586 -0.981 0.385
C -1.509 -1.347 -0.588
C -1.577 -0.565 -1.732
C -2.543 -0.937 -2.780
O -2.696 -0.341 -3.822
C -0.743 0.558 -1.895
C 0.168 0.914 -0.924
C 0.265 0.140 0.248
H 3.368 2.794 1.587
H 2.205 2.468 0.199
H 2.557 0.912 2.813
H 1.050 -1.163 3.184
H -0.761 -2.387 1.963
H -2.153 -2.210 -0.471
H -3.149 -1.834 -2.551
H -0.839 1.133 -2.805
H 0.795 1.778 -1.074

C=Cc1c[nH]c2cc(CN)ccc12, C11H12N2

Rotational constants (GHz): 1.899, 0.480, 0.388

25
C=Cc1c[nH]c2cc(CN)ccc12 C11H12N2
C 2.214 2.602 2.296
C 2.790 1.608 1.609
C 2.145 0.633 0.748
C 2.837 -0.365 0.105
N 1.979 -1.139 -0.633
C 0.700 -0.655 -0.487
C -0.484 -1.125 -1.051
C -1.657 -0.456 -0.741
C -2.972 -0.885 -1.343
N -2.990 -2.317 -1.632
C -1.621 0.657 0.120
C -0.442 1.121 0.673
C 0.760 0.462 0.375
H 1.151 2.784 2.272
H 2.813 3.261 2.905
H 3.866 1.492 1.689
H 3.892 -0.575 0.125
H 2.240 -1.926 -1.194
H -0.506 -1.983 -1.708
H -3.777 -0.561 -0.675
H -3.120 -0.360 -2.290
H -2.948 -2.841 -0.767
H -3.857 -2.568 -2.087
H -2.550 1.159 0.359
H -0.464 1.977 1.330

C=Cc1c[nH]c2cc(S)ccc12, C10H9NS

Rotational constants (GHz): 1.970, 0.483, 0.388

21
C=Cc1c[nH]c2cc(S)ccc12 C10H9NS
C -1.656 0.698 -2.865
C -2.173 0.761 -1.633
C -1.507 0.474 -0.375
C -2.146 0.545 0.839
N -1.281 0.223 1.853
C -0.050 -0.064 1.316
C 1.121 -0.452 1.964
C 2.239 -0.679 1.177
S 3.753 -1.098 1.991
C 2.177 -0.526 -0.221
C 1.002 -0.164 -0.851
C -0.148 0.081 -0.085
H -0.634 0.410 -3.055
H -2.265 0.939 -3.723
H -3.212 1.057 -1.532
H -3.170 0.805 1.048
H -1.509 0.206 2.828
H 1.160 -0.583 3.037
H 4.235 -1.881 1.020
H 3.071 -0.689 -0.807
H 0.992 -0.062 -1.925

C=Cc1c[nH]c2cc([N+](=O)[O-])ccc12, C10H8N2O2

Rotational constants (GHz): 1.717, 0.410, 0.331

22
C=Cc1c[nH]c2cc([N+](=O)[O-])ccc12 C10H8N2O2
C -3.358 0.085 1.210
C -2.459 -0.853 1.532
C -1.080 -0.952 1.086
C -0.236 -1.959 1.489
N 0.999 -1.807 0.919
C 0.987 -0.689 0.123
C 2.011 -0.152 -0.646
C 1.698 0.993 -1.350
N 2.745 1.599 -2.176
O 2.464 2.615 -2.796
O 3.841 1.054 -2.198
C 0.438 1.600 -1.312
C -0.565 1.047 -0.539
C -0.307 -0.118 0.200
H -4.357 0.041 1.615
H -3.132 0.906 0.549
H -2.770 -1.644 2.206
H -0.439 -2.783 2.152
H 1.783 -2.418 1.053
H 2.998 -0.583 -0.707
H 0.273 2.494 -1.891
H -1.532 1.522 -0.517

C=Cc1ccc2c(C#N)c[nH]c2c1, C11H8N2

Rotational constants (GHz): 2.059, 0.482, 0.391

21
C=Cc1ccc2c(C#N)c[nH]c2c1 C11H8N2
C -3.911 0.537 0.069
C -2.932 -0.367 -0.033
C -1.488 -0.105 -0.009
C -0.962 1.202 0.137
C 0.394 1.445 0.161
C 1.273 0.361 0.037
C 2.703 0.227 0.021
C 3.653 1.273 0.136
N 4.411 2.146 0.232
C 2.985 -1.109 -0.130
N 1.813 -1.805 -0.209
C 0.749 -0.934 -0.109
C -0.622 -1.184 -0.134
H -3.717 1.594 0.184
H -4.945 0.229 0.037
H -3.206 -1.410 -0.148
H -1.644 2.034 0.233
H 0.775 2.450 0.274
H 3.938 -1.603 -0.186
H 1.744 -2.798 -0.318
H -1.011 -2.187 -0.245

C=Cc1ccc2c(C(C)=O)c[nH]c2c1, C12H11NO

Rotational constants (GHz): 1.899, 0.392, 0.326

25
C=Cc1ccc2c(C(C)=O)c[nH]c2c1 C12H11NO
C -3.065 0.661 -3.474
C -3.078 0.703 -2.138
C -1.941 0.443 -1.244
C -2.055 0.822 0.111
C -1.032 0.640 1.023
C 0.155 0.049 0.578
C 1.402 -0.304 1.209
C 1.766 -0.093 2.610
C 3.132 -0.556 3.061
O 0.993 0.437 3.389
C 2.186 -0.875 0.234
N 1.506 -0.901 -0.949
C 0.256 -0.338 -0.772
C -0.768 -0.156 -1.693
H -2.170 0.431 -4.036
H -3.960 0.870 -4.040
H -4.003 0.969 -1.640
H -2.981 1.279 0.437
H -1.134 0.940 2.055
H 3.264 -0.295 4.106
H 3.913 -0.085 2.465
H 3.224 -1.635 2.940
H 3.186 -1.268 0.299
H 1.866 -1.256 -1.814
H -0.662 -0.481 -2.719